Enthalpies of isomers, computed (isolated molecules, 298.15 K):

C11H13NO (±0.2 kcal/mol):

isomer	enthalpy above the lowest of these (kcal/mol)
CC(=O)C[C@@H]1C=C[C@H](CC#N)C=C1	0.0
CC(=O)C[C@@H]1C=C[C@@H](CC#N)C=C1	1.4

C10H11ClO2 (±0.2 kcal/mol):

isomer	enthalpy above the lowest of these (kcal/mol)
Cl[C@H](COc1ccccc1)[C@@H]1CO1	0.0
Cl[C@H](COc1ccccc1)[C@H]1CO1	0.0

C14H17NO4S (±0.9 kcal/mol):

isomer	enthalpy above the lowest of these (kcal/mol)
CC(=O)Nc1c(C(C)(C)C(=O)O)ccc(CS)c1C=O	0.0
O=C(O)[C@H]1COC[C@]2(COc3cccnc3)SCC[C@H]12	24.6
C=CCC(=O)c1cc2c(c(S(N)(=O)=O)c1)C[C@H]2CCO	63.8
C#COCc1cncc(S(=O)(=O)[C@H]2CCCOCC2)c1	103.5
C#CN1C[C@H]([C@H](O)[C@@]2(C(=O)O)CS2)[C@@](C#C)(OCC)C1	123.3

C9H16F4N2O (±0.3 kcal/mol):

isomer	enthalpy above the lowest of these (kcal/mol)
CC(C)(CNO)[C@]1(C(F)(F)F)NCC[C@H]1F	0.0
CC(C)(CNO)[C@]1(C(F)(F)F)NCC[C@@H]1F	0.2

C5H13N2P (±0.18 kcal/mol):

isomer	enthalpy above the lowest of these (kcal/mol)
CP(C)C/N=C/CN	0.0
CP(C)C/N=C\CN	4.5

C10H13ClN4O3 (±0.3 kcal/mol):

isomer	enthalpy above the lowest of these (kcal/mol)
C[C@H](O)[C@@H]1[C@@H]([N+](=O)[O-])[C@@H](Cl)c2nnncc2[C@H]1C	0.0
C[C@H](O)[C@H]1[C@@H]([N+](=O)[O-])[C@H](Cl)c2nnncc2[C@H]1C	0.7
C[C@H](O)[C@@H]1[C@H]([N+](=O)[O-])[C@@H](Cl)c2nnncc2[C@H]1C	0.9
C[C@H](O)[C@H]1[C@H]([N+](=O)[O-])[C@H](Cl)c2nnncc2[C@H]1C	1.4